**Heats of reaction, computed (isolated molecules, 298.15 K, ±3 kJ/mol)**

reaction	heat of reaction (kJ/mol)	Gibbs energy of reaction (kJ/mol)	log10 K
FC(F)(F)c1cnc(C(F)(F)F)cn1 + chlorine, ClCl → FC(F)(F)c1cnc(C(F)(F)F)c(Cl)n1 + hydrogen chloride, Cl	-107.6	-105.9	18.6
FC(F)(F)c1cnc(S)cn1 + nitric acid, O[N+](=O)[O-] → O=[N+]([O-])c1nc(C(F)(F)F)cnc1S + water, O	-90.5	-83.8	14.7
Fc1cnc(Br)cn1 + nitric acid, O[N+](=O)[O-] → O=[N+]([O-])c1nc(Br)cnc1F + water, O	-81.8	-77.0	13.5
Fc1cnc(C(F)(F)F)cn1 + nitric acid, O[N+](=O)[O-] → O=[N+]([O-])c1nc(F)cnc1C(F)(F)F + water, O	-74.3	-68.6	12.0